## Calculated reaction thermochemistry (gas phase, 298.15 K, machine-learned potential, ±0.7 kcal/mol)

| reaction | type | heat of reaction (kcal/mol) |
| --- | --- | --- |
| NC(=O)C1CCCC(C=O)N1 + water, O ⇌ NC(=O)C1CCCC(C(O)O)N1 | hydration of the carbonyl group | -10.2 |
| NC(=O)C1CCCC(C=O)N1 + hydrogen cyanide, C#N ⇌ N#CC(O)C1CCCC(C(N)=O)N1 | addition of hydrogen cyanide to the carbonyl group | -13.6 |
| NC(=O)C1CCCC(C=O)N1 + methane, C ⇌ formaldehyde, C=O + CC1CCCC(C(N)=O)N1 | exchange of groups with methane | 9.0 |
| NC(=O)C1CCCC(C=O)N1 + methane, C ⇌ CC1CCCC(C=O)N1 + formamide, NC=O | exchange of groups with methane | 8.6 |
| NC(=O)C1CCCC(C=O)N1 + methylamine, CN ⇌ CN=CC1CCCC(C(N)=O)N1 + water, O | imine formation with methylamine | -5.0 |
| NC(=O)C1CCCC(C=O)N1 + water, O ⇌ ammonia, N + O=CC1CCCC(C(=O)O)N1 | hydrolysis of the C(=O)-N bond | 3.1 |
| NC(=O)C1CCCC(C=O)N1 + chlorine, ClCl ⇌ NC(=O)C1CCC(Cl)C(C=O)N1 + hydrogen chloride, Cl | chlorination of a saturated carbon | -29.7 |
| NC(=O)C1CCCC(C=O)N1 + hydrogen, [H][H] ⇌ NC(=O)C1CCCC(CO)N1 | hydrogenation of the C=O bond | -18.9 |
| SCOCC1CC1 + hydrogen, [H][H] ⇌ CC(C)COCS | opening of the three-membered ring with hydrogen | -38.1 |
| SCOCC1CC1 + chlorine, ClCl ⇌ SCOCC1CC1Cl + hydrogen chloride, Cl | chlorination of a saturated carbon | -27.9 |
| SCOCC1CC1 + methane, C ⇌ methylcyclopropane, CC1CC1 + COCS | exchange of groups with methane | 5.7 |
| SCOCC1CC1 + chlorine, ClCl ⇌ SC(Cl)OCC1CC1 + hydrogen chloride, Cl | chlorination of a saturated carbon | -29.6 |
| SCOCC1CC1 + hydrogen, [H][H] ⇌ CCCCOCS | opening of the three-membered ring with hydrogen | -35.4 |
| CC(=O)NCOC(=O)NCCN + water, O ⇌ acetic acid, CC(=O)O + NCCNC(=O)OCN | hydrolysis of the C(=O)-N bond | 5.2 |
| CC(=O)NCOC(=O)NCCN + chlorine, ClCl ⇌ CC(=O)NCOC(=O)NCC(N)Cl + hydrogen chloride, Cl | chlorination of a saturated carbon | -35.0 |
| CC(=O)NCOC(=O)NCCN + methane, C ⇌ ethane, CC + NCCNC(=O)OCNC=O | exchange of groups with methane | 11.1 |
| CC(=O)NCOC(=O)NCCN + water, O ⇌ CC(=O)NCOC(=O)O + NCCN | hydrolysis of the C(=O)-N bond | 13.0 |
| CC(=O)NCOC(=O)NCCN + chlorine, ClCl ⇌ CC(=O)NC(Cl)OC(=O)NCCN + hydrogen chloride, Cl | chlorination of a saturated carbon | -27.8 |
| CC(=O)NCOC(=O)NCCN + water, O ⇌ CC(=O)NCO + NCCNC(=O)O | hydrolysis of the C(=O)-O bond | 2.8 |